# Calculated geometry of CC#CCC(=N)OCc1ccc(OC)cc1, C13H15NO2 (gas phase, Å, at the energy minimum)

Rotational constants (GHz): 0.925, 0.212, 0.188

31
CC#CCC(=N)OCc1ccc(OC)cc1 C13H15NO2
C -5.01 3.21 -0.58
C -4.35 1.91 -0.40
C -3.82 0.84 -0.25
C -3.15 -0.44 -0.07
C -1.87 -0.56 -0.87
N -1.33 0.30 -1.63
O -1.35 -1.79 -0.67
C -0.07 -2.05 -1.29
C 1.06 -1.55 -0.45
C 1.72 -0.37 -0.75
C 2.77 0.10 0.05
C 3.16 -0.64 1.16
O 4.16 -0.28 2.01
C 4.85 0.92 1.71
C 2.50 -1.83 1.48
C 1.47 -2.28 0.68
H -6.02 3.17 -0.18
H -5.07 3.47 -1.63
H -4.47 3.99 -0.06
H -2.90 -0.60 0.98
H -3.81 -1.26 -0.36
H -1.91 1.14 -1.64
H -0.04 -3.13 -1.37
H -0.06 -1.60 -2.28
H 1.40 0.21 -1.60
H 3.26 1.02 -0.21
H 5.60 1.03 2.48
H 4.17 1.78 1.73
H 5.33 0.87 0.74
H 2.82 -2.38 2.35
H 0.97 -3.20 0.93